**Computed enthalpies of isomers of C10H13NOS (gas phase, 298.15 K, from a machine-learned potential, ±0.01 eV)**

isomer,relative enthalpy (eV)
CC(=O)/C=C/N(C)Cc1cccs1,0.000
CC(=O)/C=C\N(C)Cc1cccs1,0.213